Geometry and vibrations, computed (gas phase, Å, at the energy minimum)

**CCc1ccccc1C(=O)N(CNc1cccc(C#N)c1)[C@@H](O)Cl, C18H18ClN3O2**

42
C18H18ClN3O2
C 1.4641 1.0058 -1.6765
O -2.2176 -1.0904 1.6155
C 2.1700 -0.9025 2.8977
C 1.2911 0.7946 -3.0403
C -2.8336 1.5553 1.3421
H -2.8583 2.5438 0.8967
C 0.8533 -0.4771 2.7760
H -3.6005 -0.1286 1.0584
H -0.8437 -1.1368 -0.8693
H 0.5882 -1.9180 -1.5039
C 2.3162 0.1053 -3.7714
C 2.7583 -1.6127 1.8557
C 0.1281 -0.7672 1.6204
O -3.7807 0.7852 0.7656
C 0.1310 1.2164 -3.6931
C 0.6944 -1.5089 0.5771
N 3.1415 -0.4646 -4.3507
H 2.3653 0.6592 -1.1880
N -1.4909 1.0349 1.2692
H -1.7575 2.1867 -3.4340
C -0.8508 1.8541 -2.9500
C -0.7608 -3.2578 -0.4827
H -0.9023 2.9971 1.1073
C 0.4679 1.6421 -0.9334
C -0.6945 2.0642 -1.5844
H 3.7866 -1.9361 1.9335
H 2.7302 -0.6812 3.7945
H -1.2987 -3.5312 -1.3893
C -0.4147 2.0474 1.3240
C -1.2869 -0.2983 1.5126
N 0.6776 1.8412 0.4270
H 2.4849 -2.4717 -0.0900
H 0.0095 1.0412 -4.7509
H -1.4648 -3.2351 0.3467
C -0.0893 -1.8947 -0.6490
H -0.0175 -4.0291 -0.2821
H -0.0076 2.1160 2.3300
H 1.4025 1.2546 0.8075
C 2.0233 -1.9136 0.7149
H -1.4854 2.5522 -1.0345
H 0.3826 0.0738 3.5805
Cl -3.2108 1.8846 3.1201

Frequencies (harmonic, cm-1): 21, 26, 32, 42, 51, 63, 72, 96, 118, 124, 139, 148, 178, 192, 215, 232, 246, 264, 327, 331, 349, 374, 385, 392, 412, 419, 463, 478, 509, 517, 522, 544, 564, 581, 591, 626, 647, 670, 689, 697, 722, 731, 750, 770, 776, 793, 794, 798, 813, 883, 897, 898, 915, 971, 984, 989, 991, 1007, 1011, 1039, 1052, 1075, 1093, 1113, 1117, 1145, 1171, 1178, 1184, 1192, 1205, 1215, 1231, 1268, 1273, 1288, 1309, 1321, 1334, 1341, 1351, 1356, 1358, 1396, 1412, 1446, 1475, 1484, 1497, 1499, 1505, 1517, 1522, 1527, 1537, 1558, 1621, 1637, 1647, 1657, 1701, 2280, 3040, 3043, 3072, 3084, 3118, 3124, 3135, 3137, 3171, 3174, 3185, 3194, 3196, 3209, 3211, 3221, 3540, 3595
Zero-point energy: 209.3 kcal/mol
Entropy at 298.15 K (vibrations below 60 cm^-1 counted as 60): 653.8 J/(mol K)
Rotational constants (GHz): 0.308, 0.184, 0.147

**CCc1ncc(S)cn1, C6H8N2S**

17
C6H8N2S
C -0.6504 1.1811 -1.7573
C 0.2461 -0.7609 1.8275
H 1.5226 -2.3763 2.4987
C 1.2781 -1.8589 1.5730
H 2.1944 -1.4340 1.1655
H -0.6657 -1.1944 2.2337
C -0.0909 -0.0505 0.5545
C 0.3735 1.6144 -0.9221
H 0.8910 -2.5891 0.8638
H -1.7983 2.9142 -2.8384
H 0.9782 2.4708 -1.1935
H 0.6419 -0.0347 2.5345
H -2.1525 -0.3488 -1.9385
S -0.9907 1.9578 -3.3121
N 0.6566 1.0127 0.2308
N -1.0823 -0.5612 -0.1864
C -1.3515 0.0577 -1.3337

Frequencies (harmonic, cm-1): 23, 57, 73, 202, 213, 261, 328, 401, 406, 410, 533, 651, 671, 801, 815, 833, 918, 988, 998, 1000, 1047, 1073, 1093, 1162, 1195, 1262, 1291, 1323, 1372, 1394, 1408, 1466, 1490, 1507, 1519, 1578, 1614, 2692, 3043, 3074, 3115, 3127, 3138, 3177, 3178
Zero-point energy: 82.8 kcal/mol
Entropy at 298.15 K (vibrations below 60 cm^-1 counted as 60): 400.9 J/(mol K)
Rotational constants (GHz): 4.534, 0.710, 0.655